## Computed reaction thermochemistry (isolated molecules, 298.15 K, from a machine-learned potential, ±0.9 kcal/mol)

reaction	type	heat of reaction (kcal/mol)
FC(F)(F)c1c[nH]c2cc(Cl)ccc12 + chlorine (ClCl) = FC(F)(F)c1c[nH]c2cc(Cl)cc(Cl)c12 + hydrogen chloride (Cl)	chlorination of the aromatic ring	-26.7
FC(F)(F)c1c[nH]c2cc(Cl)ccc12 + nitric acid (O[N+](=O)[O-]) = O=[N+]([O-])c1cc2c(C(F)(F)F)c[nH]c2cc1Cl + water (O)	nitration of the aromatic ring with nitric acid	-22.9
FC(F)(F)c1c[nH]c2cc(Cl)ccc12 + chlorine (ClCl) = FC(F)(F)c1c(Cl)[nH]c2cc(Cl)ccc12 + hydrogen chloride (Cl)	chlorination of the aromatic ring	-24.5
FC(F)(F)c1c[nH]c2cc(Cl)ccc12 + methane (C) = Cc1c[nH]c2cc(Cl)ccc12 + fluoroform (FC(F)F)	exchange of groups with methane	6.0
FC(F)(F)c1c[nH]c2cc(Cl)ccc12 + nitric acid (O[N+](=O)[O-]) = O=[N+]([O-])c1[nH]c2cc(Cl)ccc2c1C(F)(F)F + water (O)	nitration of the aromatic ring with nitric acid	-22.6
FC(F)(F)c1c[nH]c2cc(S)ccc12 + chlorine (ClCl) = FC(F)(F)c1c(Cl)[nH]c2cc(S)ccc12 + hydrogen chloride (Cl)	chlorination of the aromatic ring	-24.6
FC(F)(F)c1c[nH]c2cc(S)ccc12 + nitric acid (O[N+](=O)[O-]) = O=[N+]([O-])c1cc(S)cc2[nH]cc(C(F)(F)F)c12 + water (O)	nitration of the aromatic ring with nitric acid	-24.0
FC(F)(F)c1c[nH]c2cc(S)ccc12 + methane (C) = Cc1c[nH]c2cc(S)ccc12 + fluoroform (FC(F)F)	exchange of groups with methane	6.3
FC(F)(F)c1c[nH]c2cc(S)ccc12 + nitric acid (O[N+](=O)[O-]) = O=[N+]([O-])c1cc2c(C(F)(F)F)c[nH]c2cc1S + water (O)	nitration of the aromatic ring with nitric acid	-26.7
FC(F)(F)c1c[nH]c2cc(S)ccc12 + chlorine (ClCl) = FC(F)(F)c1c[nH]c2cc(S)cc(Cl)c12 + hydrogen chloride (Cl)	chlorination of the aromatic ring	-27.1
FC(F)(F)c1ccc2c(C(F)(F)F)c[nH]c2c1 + chlorine (ClCl) = FC(F)(F)c1ccc2c(C(F)(F)F)c[nH]c2c1Cl + hydrogen chloride (Cl)	chlorination of the aromatic ring	-26.7
FC(F)(F)c1ccc2c(C(F)(F)F)c[nH]c2c1 + methane (C) = Cc1c[nH]c2cc(C(F)(F)F)ccc12 + fluoroform (FC(F)F)	exchange of groups with methane	5.5
FC(F)(F)c1ccc2c(C(F)(F)F)c[nH]c2c1 + nitric acid (O[N+](=O)[O-]) = O=[N+]([O-])c1cc2c(C(F)(F)F)c[nH]c2cc1C(F)(F)F + water (O)	nitration of the aromatic ring with nitric acid	-21.8
FC(F)(F)c1ccc2c(C(F)(F)F)c[nH]c2c1 + chlorine (ClCl) = FC(F)(F)c1cc2[nH]cc(C(F)(F)F)c2cc1Cl + hydrogen chloride (Cl)	chlorination of the aromatic ring	-25.3
FC(F)(F)c1ccc2c(C(F)(F)F)c[nH]c2c1 + nitric acid (O[N+](=O)[O-]) = O=[N+]([O-])c1cc(C(F)(F)F)cc2[nH]cc(C(F)(F)F)c12 + water (O)	nitration of the aromatic ring with nitric acid	-22.9
FC(F)(F)c1ccc2c(C(F)(F)F)c[nH]c2c1 + methane (C) = Cc1ccc2c(C(F)(F)F)c[nH]c2c1 + fluoroform (FC(F)F)	exchange of groups with methane	5.5
FC(F)(F)c1ccc2c(C3CC3)c[nH]c2c1 + methane (C) = Cc1ccc2c(C3CC3)c[nH]c2c1 + fluoroform (FC(F)F)	exchange of groups with methane	6.9
FC(F)(F)c1ccc2c(C3CC3)c[nH]c2c1 + nitric acid (O[N+](=O)[O-]) = O=[N+]([O-])c1cc(C(F)(F)F)cc2[nH]cc(C3CC3)c12 + water (O)	nitration of the aromatic ring with nitric acid	-26.9
FC(F)(F)c1ccc2c(C3CC3)c[nH]c2c1 + nitric acid (O[N+](=O)[O-]) = O=[N+]([O-])c1cc2c(C3CC3)c[nH]c2cc1C(F)(F)F + water (O)	nitration of the aromatic ring with nitric acid	-23.5
FC(F)(F)c1ccc2c(C3CC3)c[nH]c2c1 + chlorine (ClCl) = FC(F)(F)c1cc(Cl)c2c(C3CC3)c[nH]c2c1 + hydrogen chloride (Cl)	chlorination of the aromatic ring	-28.5
FC(F)(F)c1ccc2c(C3CC3)c[nH]c2c1 + chlorine (ClCl) = FC(F)(F)c1ccc2c(C3(Cl)CC3)c[nH]c2c1 + hydrogen chloride (Cl)	chlorination of a saturated carbon	-29.2
FC(F)(F)c1ccc2c(C3CC3)c[nH]c2c1 + hydrogen ([H][H]) = CC(C)c1c[nH]c2cc(C(F)(F)F)ccc12	opening of the three-membered ring with hydrogen	-37.3
FC(F)(F)c1ccc2c(C3CC3)c[nH]c2c1 + chlorine (ClCl) = FC(F)(F)c1ccc2c(C3CC3Cl)c[nH]c2c1 + hydrogen chloride (Cl)	chlorination of a saturated carbon	-28.5
FC(F)(F)c1ccc2c(C3CC3)c[nH]c2c1 + chlorine (ClCl) = FC(F)(F)c1ccc2c(C3CC3)c[nH]c2c1Cl + hydrogen chloride (Cl)	chlorination of the aromatic ring	-27.1
Fc1c[nH]c2cc(-c3ccccc3)ccc12 + chlorine (ClCl) = Fc1c[nH]c2c(Cl)c(-c3ccccc3)ccc12 + hydrogen chloride (Cl)	chlorination of the aromatic ring	-28.8
Fc1c[nH]c2cc(-c3ccccc3)ccc12 + chlorine (ClCl) = Fc1c[nH]c2cc(-c3cccc(Cl)c3)ccc12 + hydrogen chloride (Cl)	chlorination of the aromatic ring	-29.7
Fc1c[nH]c2cc(-c3ccccc3)ccc12 + nitric acid (O[N+](=O)[O-]) = O=[N+]([O-])c1cc2c(F)c[nH]c2cc1-c1ccccc1 + water (O)	nitration of the aromatic ring with nitric acid	-26.3
Fc1c[nH]c2cc(-c3ccccc3)ccc12 + nitric acid (O[N+](=O)[O-]) = O=[N+]([O-])c1cccc(-c2ccc3c(F)c[nH]c3c2)c1 + water (O)	nitration of the aromatic ring with nitric acid	-30.9
Fc1c[nH]c2cc(C(F)(F)F)ccc12 + methane (C) = Cc1ccc2c(F)c[nH]c2c1 + fluoroform (FC(F)F)	exchange of groups with methane	6.2
Fc1c[nH]c2cc(C(F)(F)F)ccc12 + chlorine (ClCl) = Fc1c[nH]c2c(Cl)c(C(F)(F)F)ccc12 + hydrogen chloride (Cl)	chlorination of the aromatic ring	-26.7
Fc1c[nH]c2cc(C(F)(F)F)ccc12 + nitric acid (O[N+](=O)[O-]) = O=[N+]([O-])c1cc2c(F)c[nH]c2cc1C(F)(F)F + water (O)	nitration of the aromatic ring with nitric acid	-22.3
Fc1c[nH]c2cc(C(F)(F)F)ccc12 + chlorine (ClCl) = Fc1c[nH]c2cc(C(F)(F)F)c(Cl)cc12 + hydrogen chloride (Cl)	chlorination of the aromatic ring	-25.3
Fc1c[nH]c2cc(C(F)(F)F)ccc12 + nitric acid (O[N+](=O)[O-]) = O=[N+]([O-])c1cc(C(F)(F)F)cc2[nH]cc(F)c12 + water (O)	nitration of the aromatic ring with nitric acid	-24.7
Fc1c[nH]c2cc(C3CC3)ccc12 + nitric acid (O[N+](=O)[O-]) = O=[N+]([O-])c1c(C2CC2)ccc2c(F)c[nH]c12 + water (O)	nitration of the aromatic ring with nitric acid	-30.0
Fc1c[nH]c2cc(C3CC3)ccc12 + hydrogen ([H][H]) = CC(C)c1ccc2c(F)c[nH]c2c1	opening of the three-membered ring with hydrogen	-36.7
Fc1c[nH]c2cc(C3CC3)ccc12 + hydrogen ([H][H]) = CCCc1ccc2c(F)c[nH]c2c1	opening of the three-membered ring with hydrogen	-35.8
Fc1c[nH]c2cc(C3CC3)ccc12 + nitric acid (O[N+](=O)[O-]) = O=[N+]([O-])c1cc(C2CC2)cc2[nH]cc(F)c12 + water (O)	nitration of the aromatic ring with nitric acid	-27.3
Fc1c[nH]c2cc(C3CC3)ccc12 + chlorine (ClCl) = Fc1c[nH]c2cc(C3CC3Cl)ccc12 + hydrogen chloride (Cl)	chlorination of a saturated carbon	-27.9
Fc1c[nH]c2cc(C3CC3)ccc12 + chlorine (ClCl) = Fc1c[nH]c2cc(C3(Cl)CC3)ccc12 + hydrogen chloride (Cl)	chlorination of a saturated carbon	-28.7
Fc1c[nH]c2cc(C3CC3)ccc12 + chlorine (ClCl) = Fc1c[nH]c2cc(C3CC3)c(Cl)cc12 + hydrogen chloride (Cl)	chlorination of the aromatic ring	-28.7
Fc1c[nH]c2cc(C3CC3)ccc12 + chlorine (ClCl) = Fc1c(Cl)[nH]c2cc(C3CC3)ccc12 + hydrogen chloride (Cl)	chlorination of the aromatic ring	-26.1
Fc1ccc2c(-c3ccccc3)c[nH]c2c1 + nitric acid (O[N+](=O)[O-]) = O=[N+]([O-])c1[nH]c2cc(F)ccc2c1-c1ccccc1 + water (O)	nitration of the aromatic ring with nitric acid	-28.1
Fc1ccc2c(-c3ccccc3)c[nH]c2c1 + chlorine (ClCl) = Fc1ccc2c(-c3ccccc3Cl)c[nH]c2c1 + hydrogen chloride (Cl)	chlorination of the aromatic ring	-28.3
Fc1ccc2c(-c3ccccc3)c[nH]c2c1 + chlorine (ClCl) = Fc1ccc2c(-c3cccc(Cl)c3)c[nH]c2c1 + hydrogen chloride (Cl)	chlorination of the aromatic ring	-29.7
Fc1ccc2c(-c3ccccc3)c[nH]c2c1 + nitric acid (O[N+](=O)[O-]) = O=[N+]([O-])c1cccc(-c2c[nH]c3cc(F)ccc23)c1 + water (O)	nitration of the aromatic ring with nitric acid	-30.9